Distorted molecules, calculated positions (Å), relaxed positions (Å), forces (eV/Å, ±0.009) and work on the way back, half of force times distance (eV). Atoms in the order of the SMILES, hydrogens last

C[C@@H]1CC[C@@H](CF)CC1

24
positions, relaxed positions, forces, work
C 1.94 -2.33 -0.05 1.91 -2.21 -0.04 1.48 5.23 1.43 0.30
C 1.26 -0.97 0.26 1.10 -0.96 0.28 -6.00 -1.83 1.69 0.49
C -0.35 -1.15 0.57 -0.35 -1.30 0.57 1.98 -8.98 -1.77 0.67
C -1.21 -0.09 0.85 -1.18 -0.06 0.86 -2.53 2.95 4.80 0.03
C -1.17 0.89 -0.17 -1.10 0.95 -0.28 3.53 0.09 -5.06 0.40
C -1.82 2.07 0.05 -1.93 2.18 0.00 -8.89 7.00 0.00 0.87
F -1.58 2.82 1.20 -1.45 2.84 1.14 1.31 -0.34 0.31 0.07
C 0.29 1.23 -0.47 0.35 1.30 -0.58 -0.23 0.33 -5.50 0.31
C 1.04 -0.05 -0.86 1.18 0.05 -0.87 5.56 6.62 7.57 0.68
H 1.44 -2.68 -0.86 1.52 -2.69 -0.94 -0.94 -1.57 -2.23 0.06
H 2.95 -1.85 -0.30 2.96 -1.96 -0.23 -0.72 -1.98 0.31 0.12
H 1.84 -2.88 0.85 1.87 -2.93 0.77 0.57 -0.96 0.43 0.02
H 1.46 -0.57 1.25 1.52 -0.49 1.17 1.20 0.59 -0.51 0.08
H -0.86 -1.84 -0.51 -0.77 -1.82 -0.30 1.47 1.88 2.98 0.40
H -0.35 -1.94 1.40 -0.41 -2.00 1.41 -0.49 0.79 -0.97 -0.01
H -2.28 -0.29 1.08 -2.23 -0.34 1.04 0.70 -0.68 -0.19 0.04
H -0.89 0.46 1.85 -0.82 0.41 1.78 -0.28 -1.02 -1.65 0.07
H -1.61 0.60 -1.19 -1.54 0.49 -1.18 0.43 -0.31 1.37 0.04
H -3.02 1.90 0.21 -2.97 1.92 0.20 2.33 -0.26 -0.48 0.06
H -1.94 2.91 -0.80 -1.88 2.89 -0.82 1.18 -2.23 1.40 0.04
H 0.75 1.87 0.20 0.77 1.83 0.28 1.06 0.53 2.33 0.09
H 0.50 2.13 -1.49 0.40 1.99 -1.42 -1.26 -2.81 2.43 0.34
H 2.06 0.33 -0.91 2.22 0.32 -1.05 0.86 0.59 -1.18 0.15
H 0.88 -0.41 -1.70 0.81 -0.43 -1.78 -2.33 -3.64 -7.50 0.42

Sum of the work: 5.74 eV. Energy above the relaxed shape: 6.15 eV

CC(=O)OCC(=O)/C=C\c1ccncc1

26
positions, relaxed positions, forces, work
C 3.58 2.33 -0.89 3.49 2.29 -0.82 -0.29 -1.64 2.88 0.15
C 2.26 1.48 -0.55 2.27 1.48 -0.52 -0.38 0.17 0.19 0.00
O 1.92 0.44 -1.09 1.96 0.45 -1.05 0.66 1.62 1.17 0.04
O 1.42 2.14 0.44 1.53 2.07 0.45 3.47 -1.20 -0.94 0.23
C 0.26 1.44 0.83 0.29 1.44 0.70 3.26 -1.56 -10.85 0.75
C -0.68 1.79 -0.36 -0.70 1.71 -0.42 -0.60 0.37 -4.50 0.13
O -0.32 2.42 -1.47 -0.41 2.42 -1.35 -1.40 -2.68 5.68 0.40
C -2.11 1.28 -0.27 -2.09 1.20 -0.26 7.36 -9.86 3.30 0.48
C -2.54 -0.06 0.08 -2.50 -0.05 0.03 -0.08 3.31 -1.53 0.05
C -1.72 -1.33 0.28 -1.67 -1.25 0.20 3.88 10.42 -9.60 0.90
C -1.99 -2.15 1.14 -2.06 -2.24 1.11 -7.59 -8.04 10.66 0.47
C -1.37 -3.29 1.40 -1.27 -3.37 1.26 5.91 -0.91 -5.30 0.70
N -0.17 -3.48 0.42 -0.16 -3.60 0.56 -2.82 -6.27 7.08 0.86
C 0.37 -2.63 -0.28 0.19 -2.66 -0.33 -12.63 7.73 4.24 0.91
C -0.55 -1.46 -0.45 -0.53 -1.50 -0.56 2.90 -0.76 -0.86 0.09
H 4.29 2.40 0.09 4.09 2.40 0.08 -1.93 0.00 -2.31 0.20
H 4.17 1.81 -1.68 4.07 1.80 -1.59 -0.74 0.47 0.37 0.05
H 3.17 3.29 -1.16 3.19 3.28 -1.15 0.48 0.41 -0.21 0.00
H -0.03 1.87 1.57 -0.10 1.90 1.61 -3.50 4.64 8.65 0.37
H 0.41 0.41 0.95 0.41 0.37 0.87 0.06 -1.48 0.05 0.03
H -2.74 1.90 -0.48 -2.84 1.95 -0.44 -7.22 6.68 -2.31 0.48
H -3.68 -0.06 0.02 -3.56 -0.21 0.13 1.60 -0.70 0.38 0.17
H -3.00 -2.08 1.67 -2.95 -2.11 1.71 1.33 0.42 -0.33 0.02
H -1.46 -4.22 1.88 -1.55 -4.14 1.97 -0.86 -0.13 0.87 0.07
H 1.10 -2.86 -0.73 1.09 -2.85 -0.90 9.88 -2.31 -6.37 0.48
H -0.13 -0.85 -1.22 -0.19 -0.79 -1.30 -0.73 1.31 -0.39 0.08

Sum of the work: 8.13 eV. Energy above the relaxed shape: 7.72 eV

COC[C@H](OC)C(=O)O

19
positions, relaxed positions, forces, work
C -1.05 2.00 -1.89 -0.91 1.81 -1.96 4.86 -6.83 -4.96 1.16
O -0.34 0.67 -1.18 -0.26 0.73 -1.31 -3.13 3.56 -8.79 0.55
C -0.23 0.97 0.04 -0.16 0.96 0.07 2.60 -0.42 5.46 0.18
C 0.61 -0.25 0.39 0.58 -0.21 0.69 1.83 -0.98 9.22 1.34
O 0.02 -1.62 0.78 -0.17 -1.41 0.65 -0.63 3.65 -4.47 0.73
C -0.05 -2.27 -0.62 0.07 -2.21 -0.51 4.53 0.56 2.62 0.43
C 1.01 0.13 2.19 0.89 0.10 2.15 -2.63 -3.15 -3.26 0.27
O 1.41 1.17 2.48 1.43 1.12 2.49 1.85 3.68 1.10 -0.07
O 0.58 -0.76 3.08 0.54 -0.86 3.02 -1.14 -4.37 -1.73 0.29
H -2.00 2.01 -1.55 -1.93 1.94 -1.57 -2.41 0.61 0.68 -0.11
H -0.29 2.71 -1.85 -0.36 2.74 -1.83 0.47 1.65 0.88 0.02
H -0.77 1.49 -3.12 -0.96 1.56 -3.02 -1.82 1.93 3.47 0.41
H -1.15 0.91 0.58 -1.16 1.03 0.53 -1.01 0.26 0.80 0.00
H 0.32 1.96 0.32 0.39 1.87 0.29 -0.57 -1.64 -0.37 0.06
H 1.69 -0.24 0.16 1.53 -0.34 0.17 -0.89 -0.60 -1.04 0.10
H 1.13 -2.34 -0.57 1.12 -2.47 -0.58 -2.26 -1.65 -1.31 0.13
H -0.25 -1.74 -1.52 -0.24 -1.68 -1.41 -0.82 1.11 0.28 0.04
H -0.70 -3.06 -0.42 -0.52 -3.12 -0.38 -0.32 -1.81 -0.26 0.02
H 0.24 -1.73 2.53 0.11 -1.55 2.49 1.49 4.43 1.68 0.27

Sum of the work: 5.82 eV. Energy above the relaxed shape: 6.56 eV

CO[C@](O)(CBr)[S@@](C)=O

18
positions, relaxed positions, forces, work
C 0.92 0.20 2.36 0.89 0.22 2.36 -0.68 0.54 0.91 0.02
O 1.07 0.84 1.10 1.06 0.80 1.07 0.03 -0.89 -0.53 0.03
C 0.60 0.10 0.01 0.55 0.09 0.00 -1.59 0.73 0.51 0.03
O 0.92 -1.20 -0.08 0.97 -1.21 -0.07 0.75 -0.75 0.11 0.02
C 1.00 0.85 -1.23 0.99 0.81 -1.25 0.12 -0.59 -1.29 0.02
Br 0.22 2.62 -1.40 0.24 2.60 -1.37 0.11 -0.23 0.19 0.01
S -1.39 -0.05 0.22 -1.34 -0.04 0.22 0.82 0.62 0.06 0.02
C -1.80 -0.35 -1.52 -1.80 -0.34 -1.49 0.72 -0.92 0.71 0.01
O -1.42 -1.38 0.91 -1.42 -1.39 0.87 -0.12 -0.29 -0.26 0.01
H 1.29 -0.84 2.37 1.28 -0.80 2.38 -0.10 0.50 -0.07 0.01
H -0.16 0.23 2.68 -0.16 0.21 2.65 0.92 -0.21 -0.33 0.01
H 1.48 0.85 3.05 1.45 0.84 3.04 -0.14 -0.55 -0.25 0.01
H 0.24 -1.77 0.37 0.26 -1.74 0.37 0.06 0.79 -0.10 0.01
H 0.68 0.29 -2.15 0.69 0.27 -2.14 0.30 0.49 0.91 0.00
H 2.09 0.96 -1.24 2.07 0.93 -1.22 -0.29 0.11 0.02 0.00
H -2.82 -0.64 -1.46 -2.84 -0.67 -1.45 -0.84 -0.40 -0.16 0.01
H -1.74 0.58 -2.05 -1.72 0.58 -2.07 0.28 0.41 -0.43 0.01
H -1.17 -1.18 -1.88 -1.18 -1.14 -1.89 -0.36 0.66 0.01 0.01

Sum of the work: 0.24 eV. Energy above the relaxed shape: 0.22 eV